Relaxed molecules: calculated positions (Å); atoms in the order of the SMILES, hydrogens last

17
C6H8N2O
C -0.146 -2.937 1.085
C 0.337 -1.974 0.546
C 0.868 -0.774 -0.093
C -0.202 0.315 -0.261
N -0.757 0.650 1.046
C -1.233 -0.142 -1.218
N -2.057 -0.454 -1.969
C 0.436 1.595 -0.823
O 1.408 2.092 0.059
H -0.558 -3.800 1.548
H 1.672 -0.350 0.507
H 1.275 -1.023 -1.073
H -1.005 -0.196 1.546
H -1.600 1.201 0.942
H 0.924 1.383 -1.773
H -0.359 2.326 -1.003
H 1.000 2.085 0.932

Bonds of each atom but hydrogen, with their lengths:
C1: C2 1.205, H10 1.062
C2: C1 1.205, C3 1.460
C3: C2 1.460, C4 1.536, H11 1.089, H12 1.090
C4: C3 1.536, N5 1.459, C6 1.479, C8 1.537
N5: C4 1.459, H13 1.014, H14 1.012
C6: C4 1.479, N7 1.158
N7: C6 1.158
C8: C4 1.537, O9 1.403, H15 1.089, H16 1.095
O9: C8 1.403, H17 0.964

Triple bonds: C1#C2, C6#N7

SMILES: C#CC[C@](N)(C#N)CO


16
C5H6BNO3
O 0.867 1.387 3.149
C 0.140 1.889 2.314
C -0.170 1.257 1.047
C -0.977 1.673 -0.004
C -0.923 0.667 -0.984
C -0.084 -0.342 -0.518
B 0.359 -1.678 -1.157
O 1.233 -2.440 -0.430
O -0.144 -2.004 -2.380
N 0.355 0.046 0.716
H -0.333 2.869 2.480
H -1.531 2.596 -0.038
H -1.428 0.657 -1.935
H 1.499 -3.268 -0.830
H 0.160 -2.836 -2.743
H 0.978 -0.474 1.309

Bonds of each atom but hydrogen, with their lengths:
O1: C2 1.216
C2: O1 1.216, C3 1.449, H11 1.101
C3: C2 1.449, C4 1.389, N10 1.361
C4: C3 1.389, C5 1.405, H12 1.077
C5: C4 1.405, C6 1.393, H13 1.077
C6: C5 1.393, B7 1.546, N10 1.366
B7: C6 1.546, O8 1.369, O9 1.362
O8: B7 1.369, H14 0.957
O9: B7 1.362, H15 0.957
N10: C3 1.361, C6 1.366, H16 1.005

Double bond: O1=C2
Aromatic bonds: C3:C4, C3:N10, C4:C5, C5:C6, C6:N10

SMILES: O=Cc1ccc(B(O)O)[nH]1


13
C3H7ClOS
C 0.080 1.834 -0.764
C 0.416 0.612 0.057
Cl 2.160 0.260 0.017
S -0.482 -0.825 -0.626
C -0.129 -1.962 0.716
O -1.915 -0.468 -0.503
H 0.407 1.700 -1.794
H 0.576 2.708 -0.348
H -0.997 1.985 -0.747
H 0.120 0.719 1.098
H -0.667 -2.877 0.483
H -0.509 -1.532 1.641
H 0.939 -2.154 0.772

Bonds of each atom but hydrogen, with their lengths:
C1: C2 1.510, H7 1.089, H8 1.088, H9 1.088
C2: C1 1.510, Cl3 1.780, S4 1.827, H10 1.088
Cl3: C2 1.780
S4: C2 1.827, C5 1.794, O6 1.482
C5: S4 1.794, H11 1.087, H12 1.089, H13 1.087
O6: S4 1.482

Double bond: S4=O6

SMILES: C[C@H](Cl)[S@@](C)=O


28
C13H12O3
C -3.104 -0.111 -2.086
C -2.161 0.067 -1.152
C -1.707 -1.024 -0.310
C -0.771 -0.968 0.650
O -0.623 -2.088 1.456
C 0.666 -2.488 1.647
C 0.740 -3.546 2.700
O 1.585 -2.017 1.038
C -0.007 0.233 1.124
O 0.103 0.417 2.319
C 0.585 1.165 0.131
C 1.018 0.720 -1.117
C 1.608 1.615 -2.002
C 1.749 2.953 -1.649
C 1.320 3.397 -0.401
C 0.749 2.503 0.494
H -3.556 -1.080 -2.249
H -3.441 0.708 -2.703
H -1.729 1.047 -1.010
H -2.208 -1.977 -0.434
H 1.720 -4.009 2.678
H 0.577 -3.078 3.668
H -0.042 -4.286 2.550
H 0.911 -0.323 -1.380
H 1.958 1.268 -2.964
H 2.199 3.649 -2.343
H 1.434 4.436 -0.127
H 0.424 2.820 1.474

Bonds of each atom but hydrogen, with their lengths:
C1: C2 1.339, H17 1.082, H18 1.079
C2: C1 1.339, C3 1.451, H19 1.080
C3: C2 1.451, C4 1.342, H20 1.084
C4: C3 1.342, O5 1.388, C9 1.500
O5: C4 1.388, C6 1.363
C6: O5 1.363, C7 1.495, O8 1.199
C7: C6 1.495, H21 1.084, H22 1.087, H23 1.087
O8: C6 1.199
C9: C4 1.500, O10 1.214, C11 1.485
O10: C9 1.214
C11: C9 1.485, C12 1.394, C16 1.396
C12: C11 1.394, C13 1.390, H24 1.081
C13: C12 1.390, C14 1.391, H25 1.081
C14: C13 1.391, C15 1.392, H26 1.081
C15: C14 1.392, C16 1.388, H27 1.081
C16: C11 1.396, C15 1.388, H28 1.080

Double bonds: C1=C2, C3=C4, C6=O8, C9=O10
Aromatic bonds: C11:C12, C11:C16, C12:C13, C13:C14, C14:C15, C15:C16

SMILES: C=C/C=C(/OC(C)=O)C(=O)c1ccccc1